Calculated enthalpies of isomers (gas phase, 298.15 K):

C9H9NO2 (±2 kJ/mol):

isomer: ΔH relative to the lowest isomer listed (kJ/mol)
O=C(O)c1cncc(C2CC2)c1: 0
C=Cc1cncc(C(=O)OC)c1: 13
C=Cc1cnccc1OC(C)=O: 14
O=C(O)c1ccncc1C1CC1: 16
C=Cc1ccncc1OC(C)=O: 16
C=Cc1ccncc1C(=O)OC: 23

C6H8Cl2O (±0.8 kJ/mol):

C=C(CCl)CO/C=C\Cl: 0
C=C(CCl)CO/C=C/Cl: 1

C6H6ClNO2 (±0.8 kJ/mol):

O=[N+]([O-])[C@@H]1C=C[C@@H](Cl)C=C1: 0
O=[N+]([O-])[C@@H]1C=C[C@H](Cl)C=C1: 4

C7H12F3NO (±0.9 kJ/mol):

CCCN(C)/C=C/OC(F)(F)F: 0
CCCN(C)/C=C\OC(F)(F)F: 4